**Conformers (computed, isolated molecules, atoms numbered as in the SMILES, hydrogens last, ±0.4 kJ/mol)**

**C=C(C)[C@@H]1N[C@@H]1NC(C)=O**

conformer,shape,energy above the lowest (kJ/mol)
1,C1-C2-C4-N5 -7°; N5-C6-N7-C8 90°; C6-N7-C8-C9 11°,0.00
2,C1-C2-C4-N5 -3°; N5-C6-N7-C8 -146°; C6-N7-C8-C9 -175°,0.40
3,C1-C2-C4-N5 -2°; N5-C6-N7-C8 -146°; C6-N7-C8-C9 -174°,0.51
4,C1-C2-C4-N5 -2°; N5-C6-N7-C8 15°; C6-N7-C8-C9 -173°; hydrogen bond N5-H···O10 2.05 Å,3.44
5,C1-C2-C4-N5 129°; N5-C6-N7-C8 -166°; C6-N7-C8-C9 -170°,11.79

**C=C(C)[C@@H]1N[C@H]1NC(C)=O**

conformer,shape,energy above the lowest (kJ/mol)
1,C1-C2-C4-N5 -15°; N5-C6-N7-C8 149°; C6-N7-C8-C9 -174°,0.00
2,C1-C2-C4-N5 106°; N5-C6-N7-C8 172°; C6-N7-C8-C9 -180°,5.40
3,C1-C2-C4-N5 -9°; N5-C6-N7-C8 136°; C6-N7-C8-C9 173°,7.81
4,C1-C2-C4-N5 111°; N5-C6-N7-C8 35°; C6-N7-C8-C9 -176°; hydrogen bond N5-H···O10 2.23 Å,13.23
5,C1-C2-C4-N5 101°; N5-C6-N7-C8 152°; C6-N7-C8-C9 3°,14.66

**CS[C@@H]1C=CCC[C@@H]1c1ccc(C#N)cc1**

conformer,shape,energy above the lowest (kJ/mol)
1,C1-S2-C3-C4 -146°; C7-C8-C9-C10 154°,0.00
2,C1-S2-C3-C4 52°; C7-C8-C9-C10 156°,9.55
3,C1-S2-C3-C4 -52°; C7-C8-C9-C10 158°,10.19
4,C1-S2-C3-C4 -177°; C7-C8-C9-C10 93°,11.13

**CS[C@@H]1C=CCC[C@H]1c1ccc(C#N)cc1**

conformer,shape,energy above the lowest (kJ/mol)
1,C1-S2-C3-C4 60°; C7-C8-C9-C10 59°,0.00
2,C1-S2-C3-C4 -147°; C7-C8-C9-C10 -127°,0.40
3,C1-S2-C3-C4 -159°; C7-C8-C9-C10 94°,0.79
4,C1-S2-C3-C4 -76°; C7-C8-C9-C10 -120°,3.49

**CC[C@@]1(C(=O)N[C@@H]2OCCc3[nH]cnc32)CCCS1**

conformer,shape,energy above the lowest (kJ/mol)
1,C1-C2-C3-C4 63°; C2-C3-C4-O5 57°; C3-C4-N6-C7 -170°; C4-N6-C7-O8 -111°,0.00
2,C1-C2-C3-C4 63°; C2-C3-C4-O5 64°; C3-C4-N6-C7 170°; C4-N6-C7-O8 86°,4.28
3,C1-C2-C3-C4 65°; C2-C3-C4-O5 48°; C3-C4-N6-C7 -170°; C4-N6-C7-O8 -89°,4.36
4,C1-C2-C3-C4 65°; C2-C3-C4-O5 46°; C3-C4-N6-C7 -171°; C4-N6-C7-O8 -97°,5.97
5,C1-C2-C3-C4 -171°; C2-C3-C4-O5 62°; C3-C4-N6-C7 -172°; C4-N6-C7-O8 -106°,7.12

**CC(=O)NC(F)(F)C[Si](C)(C)c1cccc(NO)c1**

conformer,shape,energy above the lowest (kJ/mol)
1,C1-C2-N4-C5 -179°; C2-N4-C5-F6 -68°; N4-C5-C8-Si9 58°; C5-C8-Si9-C10 52°; C8-Si9-C12-C13 128°; hydrogen bond O18-H···O3 1.99 Å,0.00
2,C1-C2-N4-C5 -20°; C2-N4-C5-F6 54°; N4-C5-C8-Si9 -71°; C5-C8-Si9-C10 -81°; C8-Si9-C12-C13 -110°; hydrogen bond O18-H···O3 1.87 Å,5.78
3,C1-C2-N4-C5 21°; C2-N4-C5-F6 47°; N4-C5-C8-Si9 -72°; C5-C8-Si9-C10 -71°; C8-Si9-C12-C13 90°,6.77
4,C1-C2-N4-C5 -17°; C2-N4-C5-F6 53°; N4-C5-C8-Si9 -71°; C5-C8-Si9-C10 -79°; C8-Si9-C12-C13 -101°; hydrogen bond O18-H···O3 2.00 Å,9.93
5,C1-C2-N4-C5 170°; C2-N4-C5-F6 177°; N4-C5-C8-Si9 55°; C5-C8-Si9-C10 53°; C8-Si9-C12-C13 104°,16.13